Electron affinities of radicals, computed (gas phase, 298.15 K, machine-learned potential, ±2 kJ/mol):

radical             anion                electron affinity (kJ/mol)
CN(CF)C(=O)[CH]C#N  CN(CF)C(=O)[CH-]C#N  280
[O]c1cncc(F)c1      [O-]c1cncc(F)c1      273